Computed enthalpies of homolysis of N=C=NCc1ccc([N+](=O)[O-])cc1 (gas phase, 298.15 K, machine-learned potential, ±2 kJ/mol)

{"bond": "C-H", "radicals_formed": "N=C=NCc1c[c]c([N+](=O)[O-])cc1 + [H] (hydrogen atom)", "enthalpy_of_homolysis_kj_per_mol": 483.6}
{"bond": "C-H", "radicals_formed": "N=C=NCc1[c]cc([N+](=O)[O-])cc1 + [H] (hydrogen atom)", "enthalpy_of_homolysis_kj_per_mol": 473.7}
{"bond": "C-C", "radicals_formed": "[CH2]N=C=N + O=[N+]([O-])c1cc[c]cc1", "enthalpy_of_homolysis_kj_per_mol": 399.6}
{"bond": "N-H", "radicals_formed": "[N]=C=NCc1ccc([N+](=O)[O-])cc1 + [H] (hydrogen atom)", "enthalpy_of_homolysis_kj_per_mol": 374.3}
{"bond": "C-H", "radicals_formed": "N=C=N[CH]c1ccc([N+](=O)[O-])cc1 + [H] (hydrogen atom)", "enthalpy_of_homolysis_kj_per_mol": 332.4}
{"bond": "C-N", "radicals_formed": "N=C=NCc1cc[c]cc1 + O=[N+][O-]", "enthalpy_of_homolysis_kj_per_mol": 306.2}
{"bond": "C-N", "radicals_formed": "[N]=C=N + [CH2]c1ccc([N+](=O)[O-])cc1", "enthalpy_of_homolysis_kj_per_mol": 253.4}